# Bond strengths (computed, isolated molecules, 298.15 K, some bonds left out, machine-learned potential, ±2 kJ/mol)

## c1cc(SC2CSC2)c2cnnnc2n1

bond: radicals formed; bond dissociation enthalpy (kJ/mol)
C-S: [c]1ccnc2nnncc12 + [S]C1CSC1; 362.2
C-S: [S]c1ccnc2nnncc12 + [CH]1CSC1; 293.9
C-H: [c]1cc(SC2CSC2)c2cnnnc2n1 + [H]; 446.9
C-H: [c]1cnc2nnncc2c1SC1CSC1 + [H]; 468.3
C-H: c1cc(S[C]2CSC2)c2cnnnc2n1 + [H]; 388.0
C-H: [CH]1SCC1Sc1ccnc2nnncc12 + [H]; 383.9

## NC(=O)CC=Cc1ccccc1

C-N: [NH2] + O=[C]CC=Cc1ccccc1; 415.0
C-C: N[C]=O + [CH2]C=Cc1ccccc1; 287.0
C-C: [CH2]C(N)=O + [CH]=Cc1ccccc1; 410.6
C-C: [CH]=CCC(N)=O + [c]1ccccc1; 491.0
N-H: [NH]C(=O)CC=Cc1ccccc1 + [H]; 473.5
C-H: NC(=O)[CH]C=Cc1ccccc1 + [H]; 326.4
C-H: NC(=O)C[C]=Cc1ccccc1 + [H]; 452.6
C-H: NC(=O)CC=[C]c1ccccc1 + [H]; 437.4
C-H: NC(=O)CC=Cc1[c]cccc1 + [H]; 468.6
C-H: NC(=O)CC=Cc1c[c]ccc1 + [H]; 471.4
C-H: NC(=O)CC=Cc1cc[c]cc1 + [H]; 473.2

## CCCC(CN)CC=O

C-C: [CH3] + [CH2]CC(CN)CC=O; 367.6
C-C: [CH2]CC + NC[CH]CC=O; 366.1
C-C: CCC[CH]CC=O + [CH2]N; 336.2
C-N: [CH2]C(CC=O)CCC + [NH2]; 356.6
C-C: CCC[CH]CN + [CH2]C=O; 339.4
C-C: [CH2]C(CN)CCC + [CH]=O; 348.2
C-H: [CH2]CCC(CN)CC=O + [H]; 419.9
C-H: C[CH]CC(CN)CC=O + [H]; 407.0
C-H: CC[CH]C(CN)CC=O + [H]; 411.7
C-H: CCC[C](CN)CC=O + [H]; 402.5
C-H: CCCC([CH]N)CC=O + [H]; 382.3
N-H: CCCC(C[NH])CC=O + [H]; 417.2
C-H: CCCC([CH]C=O)CN + [H]; 384.4
C-H: CCCC(CN)C[C]=O + [H]; 369.6

## O=[N+]([O-])CNS(=O)(=O)CCl

C-N: [CH2][N+](=O)[O-] + [NH]S(=O)(=O)CCl; 379.6
N-S: [NH]C[N+](=O)[O-] + O=[S](=O)CCl; 314.3
C-S: O=[N+]([O-])CN[S](=O)=O + [CH2]Cl; 290.1
C-Cl: [CH2]S(=O)(=O)NC[N+](=O)[O-] + [Cl]; 341.6
C-H: O=[N+]([O-])[CH]NS(=O)(=O)CCl + [H]; 382.4
N-H: O=[N+]([O-])C[N]S(=O)(=O)CCl + [H]; 452.4
C-H: O=[N+]([O-])CNS(=O)(=O)[CH]Cl + [H]; 409.0
C-N: O=[N+][O-] + [CH2]NS(=O)(=O)CCl; 235.2